## Computed bonds broken and formed (isolated molecules, 298.15 K, bond dissociation enthalpies in kJ/mol, ±2 kJ/mol)

CCCC(=O)N(C)CC#N + [H][H] → CC(=O)N(C)CC#N + CC
Broken: C-C in CCCC(=O)N(C)CC#N 360, H-H in [H][H] 435
Formed: C-H in CC(=O)N(C)CC#N 415, C-H in CC 423
ΔH = 795 - 838 = -43 kJ/mol